Calculated electron affinities of radicals (gas phase, 298.15 K, from a machine-learned potential, ±0.019 eV)

radical          anion             electron affinity (eV)
N[CH]C(=O)OCN    N[CH-]C(=O)OCN    0.953
C=CCC([NH])CC=C  C=CCC([NH-])CC=C  1.102
[NH]CC(=O)OCN    [NH-]CC(=O)OCN    1.416
CN=C(C)B([O])O   CN=C(C)B([O-])O   2.915